Calculated effects of one substituent (gas phase, 298.15 K, machine-learned potential, ±0.02 eV):

**Bond dissociation enthalpy**

| substituent | molecule | product | bond dissociation enthalpy (eV) |
| --- | --- | --- | --- |
| aminomethyl | NCc1ccnc(CO)c1 | NCc1[c]cnc(CO)c1 + [H] | 4.938 |
| nitro | O=[N+]([O-])c1ccnc(CO)c1 | O=[N+]([O-])c1[c]cnc(CO)c1 + [H] | 5.079 |
| phenyl | OCc1cc(-c2ccccc2)ccn1 | OCc1cc(-c2ccccc2)[c]cn1 + [H] | 4.939 |
| acetamido | CC(=O)Nc1ccnc(CO)c1 | CC(=O)Nc1[c]cnc(CO)c1 + [H] | 4.956 |
| methyl | Cc1ccnc(CO)c1 | Cc1[c]cnc(CO)c1 + [H] | 4.941 |
| vinyl | C=Cc1ccnc(CO)c1 | C=Cc1[c]cnc(CO)c1 + [H] | 4.925 |
| methoxycarbonyl | COC(=O)c1ccnc(CO)c1 | COC(=O)c1[c]cnc(CO)c1 + [H] | 4.996 |
| mercapto | OCc1cc(S)ccn1 | OCc1cc(S)[c]cn1 + [H] | 4.955 |
| benzyl | OCc1cc(Cc2ccccc2)ccn1 | OCc1cc(Cc2ccccc2)[c]cn1 + [H] | 4.950 |
| dimethylamino | CN(C)c1ccnc(CO)c1 | CN(C)c1[c]cnc(CO)c1 + [H] | 4.888 |
| methoxy | COc1ccnc(CO)c1 | COc1[c]cnc(CO)c1 + [H] | 4.956 |
| cyclopropyl | OCc1cc(C2CC2)ccn1 | OCc1cc(C2CC2)[c]cn1 + [H] | 4.918 |

| substituent | molecule | product | bond dissociation enthalpy (eV) |
| --- | --- | --- | --- |
| dimethylamino | CN(C)CNS(=O)(=O)c1cccc(Cl)c1 | CN(C)CN[S](=O)=O + Clc1c[c]ccc1 | 3.659 |
| methoxycarbonyl | COC(=O)CNS(=O)(=O)c1cccc(Cl)c1 | COC(=O)CN[S](=O)=O + Clc1c[c]ccc1 | 3.621 |
| ethynyl | C#CCNS(=O)(=O)c1cccc(Cl)c1 | C#CCN[S](=O)=O + Clc1c[c]ccc1 | 3.672 |
| ethyl | CCCNS(=O)(=O)c1cccc(Cl)c1 | CCCN[S](=O)=O + Clc1c[c]ccc1 | 3.659 |
| bromo | O=S(=O)(NCBr)c1cccc(Cl)c1 | O=[S](=O)NCBr + Clc1c[c]ccc1 | 3.690 |
| tert-butyl | CC(C)(C)CNS(=O)(=O)c1cccc(Cl)c1 | CC(C)(C)CN[S](=O)=O + Clc1c[c]ccc1 | 3.660 |
| trifluoromethyl | O=S(=O)(NCC(F)(F)F)c1cccc(Cl)c1 | O=[S](=O)NCC(F)(F)F + Clc1c[c]ccc1 | 3.658 |
| hydroxy | O=S(=O)(NCO)c1cccc(Cl)c1 | O=[S](=O)NCO + Clc1c[c]ccc1 | 3.733 |
| nitro | O=[N+]([O-])CNS(=O)(=O)c1cccc(Cl)c1 | O=[N+]([O-])CN[S](=O)=O + Clc1c[c]ccc1 | 3.732 |
| acetyl | CC(=O)CNS(=O)(=O)c1cccc(Cl)c1 | CC(=O)CN[S](=O)=O + Clc1c[c]ccc1 | 3.700 |
| acetamido | CC(=O)NCNS(=O)(=O)c1cccc(Cl)c1 | CC(=O)NCN[S](=O)=O + Clc1c[c]ccc1 | 3.714 |
| carbamoyl | NC(=O)CNS(=O)(=O)c1cccc(Cl)c1 | NC(=O)CN[S](=O)=O + Clc1c[c]ccc1 | 3.666 |

**Deprotonation enthalpy**

| substituent | molecule | product | deprotonation enthalpy (eV) |
| --- | --- | --- | --- |
| formyl | O=CCNCc1ccccc1 | O=CC[N-]Cc1ccccc1 | 16.183 |
| hydroxy | OCNCc1ccccc1 | OC[N-]Cc1ccccc1 | 16.225 |
| trifluoromethyl | FC(F)(F)CNCc1ccccc1 | FC(F)(F)C[N-]Cc1ccccc1 | 16.118 |
| acetyl | CC(=O)CNCc1ccccc1 | CC(=O)C[N-]Cc1ccccc1 | 16.253 |
| methoxycarbonyl | COC(=O)CNCc1ccccc1 | COC(=O)C[N-]Cc1ccccc1 | 16.465 |
| methyl | CCNCc1ccccc1 | CC[N-]Cc1ccccc1 | 16.590 |
| isopropyl | CC(C)CNCc1ccccc1 | CC(C)C[N-]Cc1ccccc1 | 16.618 |
| carbamoyl | NC(=O)CNCc1ccccc1 | NC(=O)C[N-]Cc1ccccc1 | 16.032 |
| cyano | N#CCNCc1ccccc1 | N#CC[N-]Cc1ccccc1 | 16.007 |
| dimethylamino | CN(C)CNCc1ccccc1 | CN(C)C[N-]Cc1ccccc1 | 16.469 |
| methoxy | COCNCc1ccccc1 | COC[N-]Cc1ccccc1 | 16.271 |
| hydroxymethyl | OCCNCc1ccccc1 | OCC[N-]Cc1ccccc1 | 16.240 |